Calculated positions (Å) and forces (kcal/mol/Å, ±0.2), distorted molecules. Atoms in the order of the SMILES, hydrogens last

## CO[C@@H]1[C@H]2[C@@H](Br)[C@@H]12

Energy above the relaxed shape: 96.8 kcal/mol

14
positions, forces
C 1.379 -0.452 -1.715 -93.7 -298.6 -23.6
O 0.706 -1.050 -0.587 1.6 64.0 -1.9
C 0.336 0.080 0.219 -123.4 -217.3 -48.3
C -0.608 -0.506 1.259 -35.8 34.9 16.3
C -1.234 0.863 1.496 98.8 -94.1 -69.3
Br -0.407 2.176 2.279 63.5 97.8 52.7
C -1.060 0.421 0.139 20.2 -6.1 13.7
H 1.816 -1.444 -2.162 -21.2 51.0 -6.7
H 2.081 -0.051 -1.360 235.0 145.9 106.2
H 0.838 0.106 -2.266 -92.5 79.7 -92.4
H 0.931 0.681 0.602 147.4 122.9 56.7
H -0.990 -1.479 1.686 20.1 27.7 -27.0
H -2.128 0.881 1.742 -187.5 -4.5 58.8
H -1.716 0.240 -0.628 -32.4 -3.5 -35.1

Bond to hydrogen, length, relaxed length, force on H away from its neighbour:
C1–H8 1.173 1.086 -48.5
C1–H9 0.883 1.092 295.8
C1–H10 0.953 1.093 152.6
C3–H11 0.928 1.089 197.4
C4–H12 1.129 1.075 -40.9
C5–H13 0.927 1.078 196.3
C7–H14 1.025 1.076 47.6

## CO/C(CC(C)(C)C)=N/CCCl

Energy above the relaxed shape: 6.8 kcal/mol

30
positions, forces
C -2.292 -2.169 0.829 -0.5 -0.1 0.6
O -1.813 -1.164 -0.060 1.8 0.2 0.5
C -0.484 -0.924 -0.018 5.0 -1.1 2.0
C -0.125 0.158 -0.999 0.2 0.0 -0.2
C -0.262 1.599 -0.463 0.4 0.2 0.5
C 0.735 1.857 0.666 0.3 0.4 -0.6
C 0.042 2.544 -1.623 0.4 0.4 0.3
C -1.676 1.869 0.044 -0.1 0.0 0.6
N 0.244 -1.585 0.785 -29.6 -14.9 6.8
C 1.638 -1.483 0.873 35.1 86.3 -69.4
C 2.368 -2.672 0.374 -1.5 -25.2 5.6
Cl 2.116 -2.966 -1.373 -0.9 2.6 2.5
H -3.362 -2.220 0.656 -0.2 0.1 -0.1
H -1.821 -3.125 0.615 0.2 -0.2 -0.1
H -2.081 -1.902 1.862 0.0 0.0 -0.2
H 0.892 0.004 -1.356 0.6 -0.2 0.3
H -0.791 0.042 -1.855 0.0 -0.2 0.4
H 1.762 1.736 0.318 -0.4 -0.2 0.3
H 0.625 2.878 1.033 -0.2 -0.1 0.1
H 0.572 1.178 1.504 0.0 0.0 -0.1
H -0.681 2.415 -2.429 -0.3 -0.1 -0.4
H 1.038 2.360 -2.028 0.0 0.0 0.2
H -0.001 3.583 -1.292 -0.1 -0.4 0.0
H -1.916 1.250 0.909 0.1 0.2 -0.1
H -2.417 1.661 -0.728 -0.1 -0.1 -0.2
H -1.768 2.915 0.339 -0.1 -0.1 -0.1
H 2.040 -0.568 0.207 -14.2 -37.7 29.1
H 1.974 -1.209 1.845 1.6 -4.3 23.8
H 1.964 -3.532 0.898 4.1 -8.1 -3.0
H 3.441 -2.608 0.527 -1.7 2.5 1.0

Bond to hydrogen, length, relaxed length, force on H away from its neighbour:
C1–H13 1.085 1.085 0.2
C1–H14 1.087 1.087 0.3
C1–H15 1.088 1.088 -0.2
C4–H16 1.089 1.089 0.5
C4–H17 1.091 1.091 -0.3
C6–H18 1.091 1.091 -0.5
C6–H19 1.091 1.091 0.0
C6–H20 1.091 1.091 -0.1
C7–H21 1.090 1.090 0.5
C7–H22 1.091 1.091 -0.1
C7–H23 1.091 1.091 -0.4
C8–H24 1.090 1.090 -0.2
C8–H25 1.090 1.090 0.2
C8–H26 1.091 1.091 -0.1
C10–H27 1.201 1.092 -49.6
C10–H28 1.064 1.093 21.1
C11–H29 1.085 1.085 3.4
C11–H30 1.086 1.086 -1.4